Calculated positions (Å), a relaxed molecule. Atoms in the order of the SMILES, hydrogens last

**CC(=O)c1ccc(C(N)=O)cc1**

Double bonds: C2=O3, C8=O10
Aromatic bonds: C4:C5, C4:C12, C5:C6, C6:C7, C7:C11, C11:C12

atom x y z
C1 -3.542 -0.495 0.740
C2 -2.356 0.235 1.313
O3 -2.452 0.884 2.335
C4 -1.046 0.149 0.594
C5 0.035 0.874 1.096
C6 1.267 0.824 0.463
C7 1.433 0.045 -0.685
C8 2.732 -0.047 -1.427
N9 3.848 0.315 -0.731
O10 2.779 -0.404 -2.589
C11 0.353 -0.669 -1.196
C12 -0.878 -0.621 -0.558
H13 -3.743 -0.159 -0.276
H14 -3.347 -1.567 0.700
H15 -4.406 -0.304 1.369
H16 -0.115 1.476 1.980
H17 2.083 1.419 0.846
H18 3.837 0.334 0.270
H19 4.726 0.144 -1.187
H20 0.498 -1.250 -2.095
H21 -1.706 -1.185 -0.963